Binding of pairs of molecules (computed, gas phase, best geometry found, against the relaxed molecules far apart, ±0.1 kcal/mol)

| pair | binding energy (kcal/mol) |
| --- | --- |
| OC(O)C[SiH3] with ethane (CC) | 2.3 |
| CC=N with hydrogen sulfide (S) | 4.4 |
| CO/C=C/CF with hydrogen chloride (Cl) | 5.2 |
| N#CCC#N with c1cnc[nH]1 | 8.8 |